Enthalpies of isomers, computed (isolated molecules, 298.15 K)

CH2ClNO (±0.6 kJ/mol)

isomer: enthalpy above the lowest of these (kJ/mol)
O/N=C/Cl: 10
O/N=C\Cl: 0

C10H9F3O2S (±3 kJ/mol)

O=C1[C@H](OC(F)(F)F)CC[C@H]1c1cccs1: 97
O=C(O)CSCc1ccc(C(F)(F)F)cc1: 0

C12H11N (±1 kJ/mol)

C#CC/C=C\C=N/c1ccccc1: 20
C#CC/C=C\C=N\c1ccccc1: 8
C#CC/C=C/C=N\c1ccccc1: 8
C#CC/C=C/C=N/c1ccccc1: 0

C8H13NO2 (±0.9 kJ/mol)

CC(=O)O[C@H]1N[C@@H]1C1CCC1: 1
CC(=O)O[C@H]1N[C@H]1C1CCC1: 0

C7H15BrO (±1.7 kJ/mol)

COCC[C@H](Br)C(C)C: 42
CC(C)(C)C[C@H](Br)CO: 0

C8H11NO5S2 (±3 kJ/mol)

COc1ccc(S(C)(=O)=O)cc1S(N)(=O)=O: 40
CS(=O)(=O)c1cccc(S(=O)(=O)NCO)c1: 15
CS(=O)(=O)CNS(=O)(=O)c1cccc(O)c1: 11
Cc1c(O)ccc(S(N)(=O)=O)c1S(C)(=O)=O: 0

C8H17N (±0.8 kJ/mol)

CC/C(CC(C)C)=N\C: 0
CC/C(CC(C)C)=N/C: 0

C6H7FO (±0.8 kJ/mol)

C#CCO/C=C\CF: 7
C#CCO/C=C/CF: 0